Computed bonds broken and formed (isolated molecules, 298.15 K, bond dissociation enthalpies in kcal/mol, ±0.5 kcal/mol)

C#CC1(C)CCCCN1 + [H][H] (hydrogen) -> C#CC1CCCCN1 + C (methane): ΔH -12.1 kcal/mol
  broken: C-C in C#CC1(C)CCCCN1 69.6, H-H in [H][H] (hydrogen) 104.1
  formed: C-H in C#CC1CCCCN1 81.1, C-H in C (methane) 104.7